Computed bond dissociation enthalpy by substituent (gas phase, 298.15 K, machine-learned potential, ±0.5 kcal/mol):

{"substituent": "vinyl", "molecule": "C=CCS(=O)(=O)NCC=O", "product": "[CH2]C=C + O=CCN[S](=O)=O", "bond_dissociation_enthalpy_kcal_per_mol": 60.8}
{"substituent": "ethynyl", "molecule": "C#CCS(=O)(=O)NCC=O", "product": "C#C[CH2] + O=CCN[S](=O)=O", "bond_dissociation_enthalpy_kcal_per_mol": 61.4}
{"substituent": "cyano", "molecule": "N#CCS(=O)(=O)NCC=O", "product": "[CH2]C#N + O=CCN[S](=O)=O", "bond_dissociation_enthalpy_kcal_per_mol": 63.5}
{"substituent": "phenyl", "molecule": "O=CCNS(=O)(=O)Cc1ccccc1", "product": "O=CCN[S](=O)=O + [CH2]c1ccccc1", "bond_dissociation_enthalpy_kcal_per_mol": 64.8}
{"substituent": "formyl", "molecule": "O=CCNS(=O)(=O)CC=O", "product": "O=CCN[S](=O)=O + [CH2]C=O", "bond_dissociation_enthalpy_kcal_per_mol": 65.6}
{"substituent": "methylthio", "molecule": "CSCS(=O)(=O)NCC=O", "product": "[CH2]SC + O=CCN[S](=O)=O", "bond_dissociation_enthalpy_kcal_per_mol": 66.0}
{"substituent": "nitro", "molecule": "O=CCNS(=O)(=O)C[N+](=O)[O-]", "product": "O=CCN[S](=O)=O + [CH2][N+](=O)[O-]", "bond_dissociation_enthalpy_kcal_per_mol": 67.5}
{"substituent": "dimethylamino", "molecule": "CN(C)CS(=O)(=O)NCC=O", "product": "[CH2]N(C)C + O=CCN[S](=O)=O", "bond_dissociation_enthalpy_kcal_per_mol": 67.5}
{"substituent": "mercapto", "molecule": "O=CCNS(=O)(=O)CS", "product": "O=CCN[S](=O)=O + [CH2]S", "bond_dissociation_enthalpy_kcal_per_mol": 68.1}
{"substituent": "acetyl", "molecule": "CC(=O)CS(=O)(=O)NCC=O", "product": "[CH2]C(C)=O + O=CCN[S](=O)=O", "bond_dissociation_enthalpy_kcal_per_mol": 68.1}
{"substituent": "carboxy", "molecule": "O=CCNS(=O)(=O)CC(=O)O", "product": "O=CCN[S](=O)=O + [CH2]C(=O)O", "bond_dissociation_enthalpy_kcal_per_mol": 68.5}
{"substituent": "chloro", "molecule": "O=CCNS(=O)(=O)CCl", "product": "O=CCN[S](=O)=O + [CH2]Cl", "bond_dissociation_enthalpy_kcal_per_mol": 68.8}
{"substituent": "methoxy", "molecule": "COCS(=O)(=O)NCC=O", "product": "[CH2]OC + O=CCN[S](=O)=O", "bond_dissociation_enthalpy_kcal_per_mol": 68.9}
{"substituent": "amino", "molecule": "NCS(=O)(=O)NCC=O", "product": "[CH2]N + O=CCN[S](=O)=O", "bond_dissociation_enthalpy_kcal_per_mol": 69.0}
{"substituent": "methoxycarbonyl", "molecule": "COC(=O)CS(=O)(=O)NCC=O", "product": "[CH2]C(=O)OC + O=CCN[S](=O)=O", "bond_dissociation_enthalpy_kcal_per_mol": 69.1}
{"substituent": "bromo", "molecule": "O=CCNS(=O)(=O)CBr", "product": "O=CCN[S](=O)=O + [CH2]Br", "bond_dissociation_enthalpy_kcal_per_mol": 70.2}
{"substituent": "trifluoromethyl", "molecule": "O=CCNS(=O)(=O)CC(F)(F)F", "product": "O=CCN[S](=O)=O + [CH2]C(F)(F)F", "bond_dissociation_enthalpy_kcal_per_mol": 71.0}
{"substituent": "fluoro", "molecule": "O=CCNS(=O)(=O)CF", "product": "O=CCN[S](=O)=O + [CH2]F", "bond_dissociation_enthalpy_kcal_per_mol": 71.0}
{"substituent": "carbamoyl", "molecule": "NC(=O)CS(=O)(=O)NCC=O", "product": "[CH2]C(N)=O + O=CCN[S](=O)=O", "bond_dissociation_enthalpy_kcal_per_mol": 71.5}
{"substituent": "acetamido", "molecule": "CC(=O)NCS(=O)(=O)NCC=O", "product": "[CH2]NC(C)=O + O=CCN[S](=O)=O", "bond_dissociation_enthalpy_kcal_per_mol": 71.6}
{"substituent": "hydroxy", "molecule": "O=CCNS(=O)(=O)CO", "product": "O=CCN[S](=O)=O + [CH2]O", "bond_dissociation_enthalpy_kcal_per_mol": 71.9}
{"substituent": "acetoxy", "molecule": "CC(=O)OCS(=O)(=O)NCC=O", "product": "[CH2]OC(C)=O + O=CCN[S](=O)=O", "bond_dissociation_enthalpy_kcal_per_mol": 72.2}
{"substituent": "cyclopropyl", "molecule": "O=CCNS(=O)(=O)CC1CC1", "product": "O=CCN[S](=O)=O + [CH2]C1CC1", "bond_dissociation_enthalpy_kcal_per_mol": 73.0}
{"substituent": "tert-butyl", "molecule": "CC(C)(C)CS(=O)(=O)NCC=O", "product": "[CH2]C(C)(C)C + O=CCN[S](=O)=O", "bond_dissociation_enthalpy_kcal_per_mol": 74.0}
{"substituent": "H", "molecule": "CS(=O)(=O)NCC=O", "product": "[CH3] + O=CCN[S](=O)=O", "bond_dissociation_enthalpy_kcal_per_mol": 74.8}
{"substituent": "isopropyl", "molecule": "CC(C)CS(=O)(=O)NCC=O", "product": "[CH2]C(C)C + O=CCN[S](=O)=O", "bond_dissociation_enthalpy_kcal_per_mol": 74.9}
{"substituent": "methyl", "molecule": "CCS(=O)(=O)NCC=O", "product": "[CH2]C + O=CCN[S](=O)=O", "bond_dissociation_enthalpy_kcal_per_mol": 75.0}
{"substituent": "ethyl", "molecule": "CCCS(=O)(=O)NCC=O", "product": "[CH2]CC + O=CCN[S](=O)=O", "bond_dissociation_enthalpy_kcal_per_mol": 75.2}
{"substituent": "methylsulfonyl", "molecule": "CS(=O)(=O)CS(=O)(=O)NCC=O", "product": "[CH2]S(C)(=O)=O + O=CCN[S](=O)=O", "bond_dissociation_enthalpy_kcal_per_mol": 75.4}
{"substituent": "aminomethyl", "molecule": "NCCS(=O)(=O)NCC=O", "product": "[CH2]CN + O=CCN[S](=O)=O", "bond_dissociation_enthalpy_kcal_per_mol": 75.7}
{"substituent": "benzyl", "molecule": "O=CCNS(=O)(=O)CCc1ccccc1", "product": "O=CCN[S](=O)=O + [CH2]Cc1ccccc1", "bond_dissociation_enthalpy_kcal_per_mol": 76.4}
{"substituent": "hydroxymethyl", "molecule": "O=CCNS(=O)(=O)CCO", "product": "O=CCN[S](=O)=O + [CH2]CO", "bond_dissociation_enthalpy_kcal_per_mol": 76.7}

{"substituent": "dimethylamino", "molecule": "CN(C)c1ccc2ccc(S)cc2n1", "product": "CN(C)c1ccc2[c]cc(S)cc2n1 + [H]", "bond_dissociation_enthalpy_kcal_per_mol": 112.6}
{"substituent": "amino", "molecule": "Nc1ccc2ccc(S)cc2n1", "product": "Nc1ccc2[c]cc(S)cc2n1 + [H]", "bond_dissociation_enthalpy_kcal_per_mol": 112.7}
{"substituent": "cyclopropyl", "molecule": "Sc1ccc2ccc(C3CC3)nc2c1", "product": "Sc1c[c]c2ccc(C3CC3)nc2c1 + [H]", "bond_dissociation_enthalpy_kcal_per_mol": 112.8}
{"substituent": "isopropyl", "molecule": "CC(C)c1ccc2ccc(S)cc2n1", "product": "CC(C)c1ccc2[c]cc(S)cc2n1 + [H]", "bond_dissociation_enthalpy_kcal_per_mol": 112.8}
{"substituent": "tert-butyl", "molecule": "CC(C)(C)c1ccc2ccc(S)cc2n1", "product": "CC(C)(C)c1ccc2[c]cc(S)cc2n1 + [H]", "bond_dissociation_enthalpy_kcal_per_mol": 112.8}
{"substituent": "methyl", "molecule": "Cc1ccc2ccc(S)cc2n1", "product": "Cc1ccc2[c]cc(S)cc2n1 + [H]", "bond_dissociation_enthalpy_kcal_per_mol": 112.8}
{"substituent": "ethyl", "molecule": "CCc1ccc2ccc(S)cc2n1", "product": "CCc1ccc2[c]cc(S)cc2n1 + [H]", "bond_dissociation_enthalpy_kcal_per_mol": 112.8}
{"substituent": "benzyl", "molecule": "Sc1ccc2ccc(Cc3ccccc3)nc2c1", "product": "Sc1c[c]c2ccc(Cc3ccccc3)nc2c1 + [H]", "bond_dissociation_enthalpy_kcal_per_mol": 112.8}
{"substituent": "methoxy", "molecule": "COc1ccc2ccc(S)cc2n1", "product": "COc1ccc2[c]cc(S)cc2n1 + [H]", "bond_dissociation_enthalpy_kcal_per_mol": 112.9}
{"substituent": "phenyl", "molecule": "Sc1ccc2ccc(-c3ccccc3)nc2c1", "product": "Sc1c[c]c2ccc(-c3ccccc3)nc2c1 + [H]", "bond_dissociation_enthalpy_kcal_per_mol": 112.9}
{"substituent": "vinyl", "molecule": "C=Cc1ccc2ccc(S)cc2n1", "product": "C=Cc1ccc2[c]cc(S)cc2n1 + [H]", "bond_dissociation_enthalpy_kcal_per_mol": 112.9}
{"substituent": "aminomethyl", "molecule": "NCc1ccc2ccc(S)cc2n1", "product": "NCc1ccc2[c]cc(S)cc2n1 + [H]", "bond_dissociation_enthalpy_kcal_per_mol": 112.9}
{"substituent": "methylthio", "molecule": "CSc1ccc2ccc(S)cc2n1", "product": "CSc1ccc2[c]cc(S)cc2n1 + [H]", "bond_dissociation_enthalpy_kcal_per_mol": 112.9}
{"substituent": "H", "molecule": "Sc1ccc2cccnc2c1", "product": "Sc1c[c]c2cccnc2c1 + [H]", "bond_dissociation_enthalpy_kcal_per_mol": 112.9}
{"substituent": "hydroxy", "molecule": "Oc1ccc2ccc(S)cc2n1", "product": "Oc1ccc2[c]cc(S)cc2n1 + [H]", "bond_dissociation_enthalpy_kcal_per_mol": 113.0}
{"substituent": "mercapto", "molecule": "Sc1ccc2ccc(S)nc2c1", "product": "Sc1c[c]c2ccc(S)nc2c1 + [H]", "bond_dissociation_enthalpy_kcal_per_mol": 113.0}
{"substituent": "acetamido", "molecule": "CC(=O)Nc1ccc2ccc(S)cc2n1", "product": "CC(=O)Nc1ccc2[c]cc(S)cc2n1 + [H]", "bond_dissociation_enthalpy_kcal_per_mol": 113.0}
{"substituent": "ethynyl", "molecule": "C#Cc1ccc2ccc(S)cc2n1", "product": "C#Cc1ccc2[c]cc(S)cc2n1 + [H]", "bond_dissociation_enthalpy_kcal_per_mol": 113.0}
{"substituent": "methoxycarbonyl", "molecule": "COC(=O)c1ccc2ccc(S)cc2n1", "product": "COC(=O)c1ccc2[c]cc(S)cc2n1 + [H]", "bond_dissociation_enthalpy_kcal_per_mol": 113.1}
{"substituent": "hydroxymethyl", "molecule": "OCc1ccc2ccc(S)cc2n1", "product": "OCc1ccc2[c]cc(S)cc2n1 + [H]", "bond_dissociation_enthalpy_kcal_per_mol": 113.1}
{"substituent": "acetoxy", "molecule": "CC(=O)Oc1ccc2ccc(S)cc2n1", "product": "CC(=O)Oc1ccc2[c]cc(S)cc2n1 + [H]", "bond_dissociation_enthalpy_kcal_per_mol": 113.1}
{"substituent": "fluoro", "molecule": "Fc1ccc2ccc(S)cc2n1", "product": "Fc1ccc2[c]cc(S)cc2n1 + [H]", "bond_dissociation_enthalpy_kcal_per_mol": 113.1}
{"substituent": "acetyl", "molecule": "CC(=O)c1ccc2ccc(S)cc2n1", "product": "CC(=O)c1ccc2[c]cc(S)cc2n1 + [H]", "bond_dissociation_enthalpy_kcal_per_mol": 113.2}
{"substituent": "chloro", "molecule": "Sc1ccc2ccc(Cl)nc2c1", "product": "Sc1c[c]c2ccc(Cl)nc2c1 + [H]", "bond_dissociation_enthalpy_kcal_per_mol": 113.2}
{"substituent": "bromo", "molecule": "Sc1ccc2ccc(Br)nc2c1", "product": "Sc1c[c]c2ccc(Br)nc2c1 + [H]", "bond_dissociation_enthalpy_kcal_per_mol": 113.2}
{"substituent": "formyl", "molecule": "O=Cc1ccc2ccc(S)cc2n1", "product": "O=Cc1ccc2[c]cc(S)cc2n1 + [H]", "bond_dissociation_enthalpy_kcal_per_mol": 113.2}
{"substituent": "carbamoyl", "molecule": "NC(=O)c1ccc2ccc(S)cc2n1", "product": "NC(=O)c1ccc2[c]cc(S)cc2n1 + [H]", "bond_dissociation_enthalpy_kcal_per_mol": 113.2}
{"substituent": "trifluoromethyl", "molecule": "FC(F)(F)c1ccc2ccc(S)cc2n1", "product": "FC(F)(F)c1ccc2[c]cc(S)cc2n1 + [H]", "bond_dissociation_enthalpy_kcal_per_mol": 113.3}
{"substituent": "cyano", "molecule": "N#Cc1ccc2ccc(S)cc2n1", "product": "N#Cc1ccc2[c]cc(S)cc2n1 + [H]", "bond_dissociation_enthalpy_kcal_per_mol": 113.4}
{"substituent": "methylsulfonyl", "molecule": "CS(=O)(=O)c1ccc2ccc(S)cc2n1", "product": "CS(=O)(=O)c1ccc2[c]cc(S)cc2n1 + [H]", "bond_dissociation_enthalpy_kcal_per_mol": 113.4}
{"substituent": "nitro", "molecule": "O=[N+]([O-])c1ccc2ccc(S)cc2n1", "product": "O=[N+]([O-])c1ccc2[c]cc(S)cc2n1 + [H]", "bond_dissociation_enthalpy_kcal_per_mol": 113.4}
{"substituent": "carboxy", "molecule": "O=C(O)c1ccc2ccc(S)cc2n1", "product": "O=C(O)c1ccc2[c]cc(S)cc2n1 + [H]", "bond_dissociation_enthalpy_kcal_per_mol": 113.5}

{"substituent": "tert-butyl", "molecule": "CC(C)c1cccc(C(C)(C)C)n1", "product": "CC(C)c1c[c]cc(C(C)(C)C)n1 + [H]", "bond_dissociation_enthalpy_kcal_per_mol": 111.4}
{"substituent": "dimethylamino", "molecule": "CC(C)c1cccc(N(C)C)n1", "product": "CC(C)c1c[c]cc(N(C)C)n1 + [H]", "bond_dissociation_enthalpy_kcal_per_mol": 111.5}
{"substituent": "isopropyl", "molecule": "CC(C)c1cccc(C(C)C)n1", "product": "CC(C)c1c[c]cc(C(C)C)n1 + [H]", "bond_dissociation_enthalpy_kcal_per_mol": 111.6}
{"substituent": "ethyl", "molecule": "CCc1cccc(C(C)C)n1", "product": "CCc1c[c]cc(C(C)C)n1 + [H]", "bond_dissociation_enthalpy_kcal_per_mol": 111.6}
{"substituent": "aminomethyl", "molecule": "CC(C)c1cccc(CN)n1", "product": "CC(C)c1c[c]cc(CN)n1 + [H]", "bond_dissociation_enthalpy_kcal_per_mol": 111.6}
{"substituent": "cyclopropyl", "molecule": "CC(C)c1cccc(C2CC2)n1", "product": "CC(C)c1c[c]cc(C2CC2)n1 + [H]", "bond_dissociation_enthalpy_kcal_per_mol": 111.7}
{"substituent": "benzyl", "molecule": "CC(C)c1cccc(Cc2ccccc2)n1", "product": "CC(C)c1c[c]cc(Cc2ccccc2)n1 + [H]", "bond_dissociation_enthalpy_kcal_per_mol": 111.7}
{"substituent": "H", "molecule": "2-isopropylpyridine, CC(C)c1ccccn1", "product": "CC(C)c1c[c]ccn1 + [H]", "bond_dissociation_enthalpy_kcal_per_mol": 111.7}
{"substituent": "phenyl", "molecule": "CC(C)c1cccc(-c2ccccc2)n1", "product": "CC(C)c1c[c]cc(-c2ccccc2)n1 + [H]", "bond_dissociation_enthalpy_kcal_per_mol": 111.7}
{"substituent": "vinyl", "molecule": "C=Cc1cccc(C(C)C)n1", "product": "C=Cc1c[c]cc(C(C)C)n1 + [H]", "bond_dissociation_enthalpy_kcal_per_mol": 111.8}
{"substituent": "amino", "molecule": "CC(C)c1cccc(N)n1", "product": "CC(C)c1c[c]cc(N)n1 + [H]", "bond_dissociation_enthalpy_kcal_per_mol": 111.8}
{"substituent": "methylthio", "molecule": "CSc1cccc(C(C)C)n1", "product": "CSc1c[c]cc(C(C)C)n1 + [H]", "bond_dissociation_enthalpy_kcal_per_mol": 111.9}
{"substituent": "acetyl", "molecule": "CC(=O)c1cccc(C(C)C)n1", "product": "CC(=O)c1c[c]cc(C(C)C)n1 + [H]", "bond_dissociation_enthalpy_kcal_per_mol": 111.9}
{"substituent": "mercapto", "molecule": "CC(C)c1cccc(S)n1", "product": "CC(C)c1c[c]cc(S)n1 + [H]", "bond_dissociation_enthalpy_kcal_per_mol": 112.0}
{"substituent": "hydroxymethyl", "molecule": "CC(C)c1cccc(CO)n1", "product": "CC(C)c1c[c]cc(CO)n1 + [H]", "bond_dissociation_enthalpy_kcal_per_mol": 112.1}
{"substituent": "ethynyl", "molecule": "C#Cc1cccc(C(C)C)n1", "product": "C#Cc1c[c]cc(C(C)C)n1 + [H]", "bond_dissociation_enthalpy_kcal_per_mol": 112.1}
{"substituent": "formyl", "molecule": "CC(C)c1cccc(C=O)n1", "product": "CC(C)c1c[c]cc(C=O)n1 + [H]", "bond_dissociation_enthalpy_kcal_per_mol": 112.1}
{"substituent": "carbamoyl", "molecule": "CC(C)c1cccc(C(N)=O)n1", "product": "CC(C)c1c[c]cc(C(N)=O)n1 + [H]", "bond_dissociation_enthalpy_kcal_per_mol": 112.1}
{"substituent": "methoxy", "molecule": "COc1cccc(C(C)C)n1", "product": "COc1c[c]cc(C(C)C)n1 + [H]", "bond_dissociation_enthalpy_kcal_per_mol": 112.1}
{"substituent": "methoxycarbonyl", "molecule": "COC(=O)c1cccc(C(C)C)n1", "product": "COC(=O)c1c[c]cc(C(C)C)n1 + [H]", "bond_dissociation_enthalpy_kcal_per_mol": 112.1}
{"substituent": "bromo", "molecule": "CC(C)c1cccc(Br)n1", "product": "CC(C)c1c[c]cc(Br)n1 + [H]", "bond_dissociation_enthalpy_kcal_per_mol": 112.2}
{"substituent": "acetamido", "molecule": "CC(=O)Nc1cccc(C(C)C)n1", "product": "CC(=O)Nc1c[c]cc(C(C)C)n1 + [H]", "bond_dissociation_enthalpy_kcal_per_mol": 112.2}
{"substituent": "hydroxy", "molecule": "CC(C)c1cccc(O)n1", "product": "CC(C)c1c[c]cc(O)n1 + [H]", "bond_dissociation_enthalpy_kcal_per_mol": 112.3}
{"substituent": "chloro", "molecule": "CC(C)c1cccc(Cl)n1", "product": "CC(C)c1c[c]cc(Cl)n1 + [H]", "bond_dissociation_enthalpy_kcal_per_mol": 112.3}
{"substituent": "methylsulfonyl", "molecule": "CC(C)c1cccc(S(C)(=O)=O)n1", "product": "CC(C)c1c[c]cc(S(C)(=O)=O)n1 + [H]", "bond_dissociation_enthalpy_kcal_per_mol": 112.3}
{"substituent": "acetoxy", "molecule": "CC(=O)Oc1cccc(C(C)C)n1", "product": "CC(=O)Oc1c[c]cc(C(C)C)n1 + [H]", "bond_dissociation_enthalpy_kcal_per_mol": 112.4}
{"substituent": "trifluoromethyl", "molecule": "CC(C)c1cccc(C(F)(F)F)n1", "product": "CC(C)c1c[c]cc(C(F)(F)F)n1 + [H]", "bond_dissociation_enthalpy_kcal_per_mol": 112.5}
{"substituent": "carboxy", "molecule": "CC(C)c1cccc(C(=O)O)n1", "product": "CC(C)c1c[c]cc(C(=O)O)n1 + [H]", "bond_dissociation_enthalpy_kcal_per_mol": 112.5}
{"substituent": "cyano", "molecule": "CC(C)c1cccc(C#N)n1", "product": "CC(C)c1c[c]cc(C#N)n1 + [H]", "bond_dissociation_enthalpy_kcal_per_mol": 112.6}
{"substituent": "fluoro", "molecule": "CC(C)c1cccc(F)n1", "product": "CC(C)c1c[c]cc(F)n1 + [H]", "bond_dissociation_enthalpy_kcal_per_mol": 112.6}
{"substituent": "nitro", "molecule": "CC(C)c1cccc([N+](=O)[O-])n1", "product": "CC(C)c1c[c]cc([N+](=O)[O-])n1 + [H]", "bond_dissociation_enthalpy_kcal_per_mol": 112.9}